Conformers (computed, gas phase, atoms numbered as in the SMILES, hydrogens last, ±0.1 kcal/mol)

COc1ccc(C(=O)/C=C/[C@H](O)Cl)cc1:

| conformer | shape | relative energy (kcal/mol) |
| --- | --- | --- |
| 1 | C1-O2-C3-C4 1°; C5-C6-C7-O8 -169°; C6-C7-C9-C10 -167°; C9-C10-C11-O12 1°; C10-C11-O12-H24 179° | 0.00 |
| 2 | C1-O2-C3-C4 0°; C5-C6-C7-O8 10°; C6-C7-C9-C10 -168°; C9-C10-C11-O12 0°; C10-C11-O12-H24 179° | 0.05 |
| 3 | C1-O2-C3-C4 0°; C5-C6-C7-O8 -24°; C6-C7-C9-C10 -34°; C9-C10-C11-O12 -3°; C10-C11-O12-H24 178° | 1.04 |
| 4 | C1-O2-C3-C4 -180°; C5-C6-C7-O8 23°; C6-C7-C9-C10 33°; C9-C10-C11-O12 -130°; C10-C11-O12-H24 180° | 1.07 |

COc1ccc(C(=O)/C=C\[C@H](O)Cl)cc1:

| conformer | shape | relative energy (kcal/mol) |
| --- | --- | --- |
| 1 | C1-O2-C3-C4 0°; C5-C6-C7-O8 14°; C6-C7-C9-C10 -170°; C9-C10-C11-O12 20°; C10-C11-O12-H24 -43°; hydrogen bond O12-H···O8 1.68 Å | 0.00 |
| 2 | C1-O2-C3-C4 180°; C5-C6-C7-O8 13°; C6-C7-C9-C10 -169°; C9-C10-C11-O12 19°; C10-C11-O12-H24 -42°; hydrogen bond O12-H···O8 1.68 Å | 0.03 |
| 3 | C1-O2-C3-C4 -180°; C5-C6-C7-O8 167°; C6-C7-C9-C10 161°; C9-C10-C11-O12 45°; C10-C11-O12-H24 -47°; hydrogen bond O12-H···O8 1.68 Å | 0.07 |
| 4 | C1-O2-C3-C4 179°; C5-C6-C7-O8 -13°; C6-C7-C9-C10 161°; C9-C10-C11-O12 45°; C10-C11-O12-H24 -47°; hydrogen bond O12-H···O8 1.69 Å | 0.07 |

CCOB(O)[C@H]1CC[C@H](OC(F)(F)F)CCCN1:

| conformer | shape | relative energy (kcal/mol) |
| --- | --- | --- |
| 1 | C1-C2-O3-B4 -85°; C2-O3-B4-O5 -1°; O3-B4-O5-H24 -180°; O3-B4-C6-C7 -143°; C8-C9-O10-C11 117°; hydrogen bond N18-H···O3 2.21 Å | 0.00 |
| 2 | C1-C2-O3-B4 -179°; C2-O3-B4-O5 0°; O3-B4-O5-H24 177°; O3-B4-C6-C7 -162°; C8-C9-O10-C11 113°; hydrogen bond N18-H···O3 2.23 Å | 1.01 |
| 3 | C1-C2-O3-B4 -178°; C2-O3-B4-O5 0°; O3-B4-O5-H24 -2°; O3-B4-C6-C7 -148°; C8-C9-O10-C11 64°; hydrogen bond N18-H···O3 2.23 Å | 2.28 |
| 4 | C1-C2-O3-B4 -166°; C2-O3-B4-O5 0°; O3-B4-O5-H24 178°; O3-B4-C6-C7 -159°; C8-C9-O10-C11 110° | 3.01 |
| 5 | C1-C2-O3-B4 -179°; C2-O3-B4-O5 -1°; O3-B4-O5-H24 0°; O3-B4-C6-C7 25°; C8-C9-O10-C11 134° | 4.43 |